# Geometry and vibrations of C#C[C@H](O)[C@@H](O)CC(=O)OC, C7H10O4, calculated (isolated molecules, Å, at the energy minimum)

21
C#C[C@H](O)[C@@H](O)CC(=O)OC C7H10O4
H 1.598 -3.816 -0.267
H -2.368 1.738 1.953
H 0.169 1.019 1.270
O -2.077 2.438 1.358
C -1.541 1.772 0.234
C -0.663 0.609 0.688
O 0.739 -1.773 1.124
H 2.749 -3.307 -1.534
H -0.963 -0.611 -1.057
C -0.130 -0.199 -0.481
C 2.231 -3.011 -0.630
C -0.129 3.487 -1.242
H -2.349 1.358 -0.382
O -1.503 -0.172 1.519
O 1.430 -1.881 -1.003
H 0.459 0.421 -1.154
C -0.779 2.729 -0.567
H 0.432 4.171 -1.828
H 2.936 -2.732 0.147
C 0.712 -1.353 -0.011
H -0.953 -0.886 1.861

Frequencies (harmonic, cm-1): 35, 68, 89, 102, 152, 160, 184, 231, 264, 295, 341, 375, 428, 458, 500, 546, 558, 576, 644, 649, 677, 728, 886, 918, 955, 1036, 1060, 1066, 1120, 1150, 1185, 1216, 1217, 1243, 1255, 1291, 1355, 1371, 1406, 1437, 1447, 1459, 1484, 1498, 1508, 1771, 2183, 2996, 3033, 3056, 3070, 3120, 3154, 3187, 3463, 3765, 3787
Zero-point energy: 438 kJ/mol
Entropy at 298.15 K (vibrations below 60 cm^-1 counted as 60): 454.6 J/(mol K)
Rotational constants (GHz): 2.071, 0.575, 0.468